# Computed tautomeric equilibria (isolated molecules, 298.15 K, ±0.02 eV)

tautomer A,tautomer B,ΔH (A to B) (eV),ΔG (A to B) (eV)
O=CCNC(=O)NCC=O,O=CCN=C(O)NCC=O,0.749,0.766
O=CCNC(=O)NCC=O,O=CCN=C(O)NC=CO,0.848,0.880
O=CCNC(=O)NCC=O,O=CCNC(=O)NC=CO,0.192,0.205
O=CCNC(=O)NCC=O,O=C(NC=CO)NC=CO,0.553,0.556
O=C(O)CCOC(=O)Cc1ccncc1,O=C(Cc1ccncc1)OCC=C(O)O,0.809,0.841
O=C(O)CCOC(=O)Cc1ccncc1,O=C(O)CCOC(=O)C=C1C=CNC=C1,0.513,0.497
O=C(O)CCOC(=O)Cc1ccncc1,O=C(O)CCOC(O)=Cc1ccncc1,0.856,0.874
O=C(O)CCOC(=O)Cc1ccncc1,O=C(C=C1C=CNC=C1)OCC=C(O)O,1.250,1.283
Cc1ccc(CC(=O)OO[N+](=O)[O-])cc1,Cc1ccc(C=C(O)OO[N+](=O)[O-])cc1,0.815,0.808
CC(=O)CC(=O)CF,CC(O)=CC(=O)CF,-0.170,-0.125
CC(=O)CC(=O)CF,C=C(O)C=C(O)CF,0.631,0.676
CC(=O)CC(=O)CF,CC(O)=CC(O)=CF,0.574,0.616
CC(=O)CC(=O)CF,CC(=O)C=C(O)CF,-0.144,-0.110
NC(=O)CC=CCCc1ccccc1,N=C(O)CC=CCCc1ccccc1,0.588,0.607
NC(=O)CC=CCCc1ccccc1,NC(O)=CC=CCCc1ccccc1,0.888,0.903
COC(=O)C(C)O,COC(O)=C(C)O,1.161,1.147
COC(=O)C(C)O,COC(O)C(C)=O,0.588,0.572
COC(=O)C(C)O,C=C(O)C(O)OC,1.086,1.108